## Reaction enthalpies from bond strengths, calculated (isolated molecules, 298.15 K, bond dissociation enthalpies in kJ/mol, machine-learned potential, ±2 kJ/mol)

O=C(CS)OO[N+](=O)[O-] + O -> O=C(CO)OO[N+](=O)[O-] + S; broken C-S in O=C(CS)OO[N+](=O)[O-] 286.9, O-H in O 496.4; formed C-O in O=C(CO)OO[N+](=O)[O-] 372.4, S-H in S 380.5; ΔH 783.3 - 752.9 = 30.4 kJ/mol